Proton affinities, computed (isolated molecules, 298.15 K, ±0.02 eV)

O=CCC(=O)C=CO

ion formed,atom,proton affinity (eV)
O=CCC(=[OH+])C=CO,O,8.953

O=CCCCCCC(F)(F)F

ion formed,atom,proton affinity (eV)
[OH+]=CCCCCCC(F)(F)F,O,8.249

NC1CC([N+](=O)[O-])CCC1=O

ion formed,atom,proton affinity (eV)
[NH3+]C1CC([N+](=O)[O-])CCC1=O,N,9.431
NC1CC([N+](=O)[O-])CCC1=[OH+],O,8.982

CC(=O)ON1CCCC1=O

ion formed,atom,proton affinity (eV)
CC(=O)ON1CCCC1=[OH+],O,9.207

COCOCCN

ion formed,atom,proton affinity (eV)
COCOCC[NH3+],N,9.839

CS(=O)(=O)CNC(=O)c1cccc(C2CC2)c1

ion formed,atom,proton affinity (eV)
CS(=O)(=O)CNC(=[OH+])c1cccc(C2CC2)c1,O,9.303

CSCC(C)SC

ion formed,atom,proton affinity (eV)
CSCC(C)[SH+]C,S,9.065
CSC(C)C[SH+]C,S,8.972

O=C(COC(F)(F)F)c1ccco1

ion formed,atom,proton affinity (eV)
[OH+]=C(COC(F)(F)F)c1ccco1,O,8.838

O=CCNC(=O)C[N+](=O)[O-]

ion formed,atom,proton affinity (eV)
O=CCNC(=[OH+])C[N+](=O)[O-],O,8.840

O=CC1=CC(CC(=O)O)C1

ion formed,atom,proton affinity (eV)
O=C(O)CC1C=C(C=[OH+])C1,O,8.765
O=CC1=CC(CC(O)=[OH+])C1,O,8.209

Fc1ccc2nc(Cc3ccccc3)[nH]c2c1

ion formed,atom,proton affinity (eV)
Fc1ccc2[nH+]c(Cc3ccccc3)[nH]c2c1,N,10.061

CC#CC(O)C=CC(=O)B(O)O

ion formed,atom,proton affinity (eV)
CC#CC(O)C=CC(=[OH+])B(O)O,O,8.951